## Computed hydrogenation of the C=O bond with [H][H] by substituent (isolated molecules, 298.15 K, machine-learned potential, ±3 kJ/mol)

substituent: molecule | product | reaction enthalpy (kJ/mol)
ethyl: CCCC(=O)c1cccc(SC)c1 | CCCC(O)c1cccc(SC)c1 | -50.0
phenyl: CSc1cccc(C(=O)Cc2ccccc2)c1 | CSc1cccc(C(O)Cc2ccccc2)c1 | -61.6
nitro: CSc1cccc(C(=O)C[N+](=O)[O-])c1 | CSc1cccc(C(O)C[N+](=O)[O-])c1 | -75.2
acetoxy: CSc1cccc(C(=O)COC(C)=O)c1 | CSc1cccc(C(O)COC(C)=O)c1 | -64.4
H: CSc1cccc(C(C)=O)c1 | CSc1cccc(C(C)O)c1 | -50.4
methoxy: COCC(=O)c1cccc(SC)c1 | COCC(O)c1cccc(SC)c1 | -65.1
cyano: CSc1cccc(C(=O)CC#N)c1 | CSc1cccc(C(O)CC#N)c1 | -67.0
hydroxymethyl: CSc1cccc(C(=O)CCO)c1 | CSc1cccc(C(O)CCO)c1 | -47.0
amino: CSc1cccc(C(=O)CN)c1 | CSc1cccc(C(O)CN)c1 | -60.8
ethynyl: C#CCC(=O)c1cccc(SC)c1 | C#CCC(O)c1cccc(SC)c1 | -61.4
dimethylamino: CSc1cccc(C(=O)CN(C)C)c1 | CSc1cccc(C(O)CN(C)C)c1 | -62.7
aminomethyl: CSc1cccc(C(=O)CCN)c1 | CSc1cccc(C(O)CCN)c1 | -55.1